# Calculated heats of reaction (isolated molecules, 298.15 K, from a machine-learned potential, ±0.03 eV)

| reaction | reaction enthalpy (eV) | Gibbs energy of reaction (eV) |
| --- | --- | --- |
| OCNc1ccccc1 + nitric acid, O[N+](=O)[O-] → O=[N+]([O-])c1ccccc1NCO + water, O | -1.400 | -1.329 |
| OCNc1ccccc1 + chlorine, ClCl → OC(Cl)Nc1ccccc1 + hydrogen chloride, Cl | -1.427 | -1.399 |
| OCNc1ccccc1 + nitric acid, O[N+](=O)[O-] → O=[N+]([O-])c1cccc(NCO)c1 + water, O | -1.338 | -1.280 |
| OCNc1ccccc1 → O=CNc1ccccc1 + hydrogen, [H][H] | 0.183 | -0.184 |
| NC(=O)CC(=O)CCO + water, O → ammonia, N + O=C(O)CC(=O)CCO | 0.149 | 0.107 |
| NC(=O)CC(=O)CCO + hydrogen cyanide, C#N → N#CC(O)(CCO)CC(N)=O | -0.496 | -0.005 |
| NC(=O)CC(=O)CCO + methanol, CO → COC(O)(CCO)CC(N)=O | -0.391 | 0.174 |
| NC(=O)CC(=O)CCO → C=CC(=O)CC(N)=O + water, O | 0.451 | -0.080 |
| CN=C(CC#N)C(N)=O + methane, C → CN=C(C)CC#N + formamide, NC=O | 0.382 | 0.234 |
| CN=C(CC#N)C(N)=O + water, O → CN=C(CC#N)C(=O)O + ammonia, N | 0.183 | 0.201 |
| CN=C(CC#N)C(N)=O + methane, C → acetonitrile, CC#N + CN=C(C)C(N)=O | -0.045 | -0.131 |
| CN=C(CC#N)C(N)=O + chlorine, ClCl → CN=C(C(N)=O)C(Cl)C#N + hydrogen chloride, Cl | -0.917 | -0.886 |
| [C-]#[N+]CCC#N + methane, C → CCC#N + methyl isocyanide, [C-]#[N+]C | 0.031 | -0.015 |
| [C-]#[N+]CCC#N + chlorine, ClCl → [C-]#[N+]C(Cl)CC#N + hydrogen chloride, Cl | -1.027 | -1.003 |
| [C-]#[N+]CCC#N + chlorine, ClCl → [C-]#[N+]CC(Cl)C#N + hydrogen chloride, Cl | -0.937 | -0.914 |
| [C-]#[N+]CCC#N + water, O → [C-]#[N+]CCC(N)=O | -0.859 | -0.406 |
| C#Cc1ccncc1F + chlorine, ClCl → C#Cc1ccnc(Cl)c1F + hydrogen chloride, Cl | -1.228 | -1.206 |
| C#Cc1ccncc1F + nitric acid, O[N+](=O)[O-] → C#Cc1c(F)cncc1[N+](=O)[O-] + water, O | -0.970 | -0.913 |
| C#Cc1ccncc1F + methane, C → acetylene, C#C + Cc1ccncc1F | 0.206 | 0.188 |
| C#Cc1ccncc1F + nitric acid, O[N+](=O)[O-] → C#Cc1cc([N+](=O)[O-])ncc1F + water, O | -1.175 | -1.119 |
| CC(F)CCC1CC1 + chlorine, ClCl → CC(F)CCC1(Cl)CC1 + hydrogen chloride, Cl | -1.365 | -1.307 |
| CC(F)CCC1CC1 + methane, C → CCCC1CC1 + CCF | 0.317 | 0.227 |
| CC(F)CCC1CC1 + chlorine, ClCl → CC(F)CC(Cl)C1CC1 + hydrogen chloride, Cl | -1.404 | -1.367 |
| CC(F)CCC1CC1 + hydrogen, [H][H] → CC(C)CCC(C)F | -1.616 | -1.266 |